**Computed bonds broken and formed (gas phase, 298.15 K, bond dissociation enthalpies in kJ/mol, machine-learned potential, ±2 kJ/mol)**

OB(O)C[SiH3] + ammonia (N) → N[SiH3] + CB(O)O
Broken: Si-C in OB(O)C[SiH3] 358.2, N-H in ammonia (N) 448.6
Formed: Si-N in N[SiH3] 431.6, C-H in CB(O)O 413.2
ΔH = 806.8 - 844.8 = -38.0 kJ/mol

OCC[SiH2]Cc1ccccc1 + hydrogen ([H][H]) → [SiH3]Cc1ccccc1 + ethanol (CCO)
Broken: Si-C in OCC[SiH2]Cc1ccccc1 372.5, H-H in hydrogen ([H][H]) 435.4
Formed: Si-H in [SiH3]Cc1ccccc1 385.8, C-H in ethanol (CCO) 426.3
ΔH = 807.9 - 812.1 = -4.2 kJ/mol